# Computed conformers (gas phase, atoms numbered as in the SMILES, hydrogens last, ±0.4 kJ/mol)

## CSc1ccc2cccc(C#N)c2c1

conformer: shape; energy above the lowest (kJ/mol)
1: C1-S2-C3-C4 -180°; 0.0
2: C1-S2-C3-C4 56°; 10.7

## C=C[C@@]12CC[C@@H](N)C[C@@H]1SCc1cc(C=O)cc(C)c12

conformer: shape | energy above the lowest (kJ/mol)
1: C1-C2-C3-C4 146°; C5-C6-N7-H29 -54°; C13-C14-C15-O16 -1° | 0.0
2: C1-C2-C3-C4 149°; C5-C6-N7-H29 63°; C13-C14-C15-O16 -1° | 3.6
3: C1-C2-C3-C4 -10°; C5-C6-N7-H29 -179°; C13-C14-C15-O16 180° | 4.6
4: C1-C2-C3-C4 -6°; C5-C6-N7-H29 -55°; C13-C14-C15-O16 -179° | 6.7
5: C1-C2-C3-C4 -180°; C5-C6-N7-H29 -178°; C13-C14-C15-O16 2°; C2 on C3 axial; C20 on C3 equatorial; N7 on C6 equatorial; S10 on C9 axial | 8.7

## C=C[C@@]12CC[C@H](N)C[C@@H]1SCc1cc(C=O)cc(C)c12

1: C1-C2-C3-C4 149°; C5-C6-N7-H29 -172°; C13-C14-C15-O16 -1° | 0.0
2: C1-C2-C3-C4 148°; C5-C6-N7-H29 -174°; C13-C14-C15-O16 180° | 0.0
3: C1-C2-C3-C4 147°; C5-C6-N7-H29 60°; C13-C14-C15-O16 179° | 3.0
4: C1-C2-C3-C4 167°; C5-C6-N7-H29 -57°; C13-C14-C15-O16 1° | 10.6
5: C1-C2-C3-C4 163°; C5-C6-N7-H29 66°; C13-C14-C15-O16 1° | 11.9

## Cc1ccc(BCCc2ccccc2)cc1

1: C4-C5-B6-C7 177°; C5-B6-C7-C8 103°; B6-C7-C8-C9 -66°; C7-C8-C9-C10 93° | 0.0
2: C4-C5-B6-C7 6°; C5-B6-C7-C8 -106°; B6-C7-C8-C9 64°; C7-C8-C9-C10 -90° | 0.1
3: C4-C5-B6-C7 -176°; C5-B6-C7-C8 -119°; B6-C7-C8-C9 64°; C7-C8-C9-C10 92° | 0.4
4: C4-C5-B6-C7 0°; C5-B6-C7-C8 -127°; B6-C7-C8-C9 61°; C7-C8-C9-C10 86° | 0.8
5: C4-C5-B6-C7 0°; C5-B6-C7-C8 180°; B6-C7-C8-C9 -180°; C7-C8-C9-C10 89° | 2.7

## N=C(CCCO)c1ccc(F)cc1

1: N1-C2-C3-C4 -101°; C2-C3-C4-C5 57°; C3-C4-C5-O6 57°; C4-C5-O6-H21 180°; N1-C2-C7-C8 4° | 0.0
2: N1-C2-C3-C4 104°; C2-C3-C4-C5 166°; C3-C4-C5-O6 -65°; C4-C5-O6-H21 178°; N1-C2-C7-C8 -4° | 1.4
3: N1-C2-C3-C4 -73°; C2-C3-C4-C5 -67°; C3-C4-C5-O6 -65°; C4-C5-O6-H21 -180°; N1-C2-C7-C8 167° | 3.5
4: N1-C2-C3-C4 44°; C2-C3-C4-C5 63°; C3-C4-C5-O6 56°; C4-C5-O6-H21 174°; N1-C2-C7-C8 40° | 4.8

## CC(=O)C[C@@H](CCF)N=O

1: C1-C2-C4-C5 152°; C2-C4-C5-C6 166°; C4-C5-C6-C7 57°; C5-C6-C7-F8 -72°; C4-C5-N9-O10 7° | 0.0
2: C1-C2-C4-C5 -160°; C2-C4-C5-C6 62°; C4-C5-C6-C7 49°; C5-C6-C7-F8 -74°; C4-C5-N9-O10 97° | 2.5
3: C1-C2-C4-C5 -107°; C2-C4-C5-C6 -56°; C4-C5-C6-C7 -56°; C5-C6-C7-F8 -54°; C4-C5-N9-O10 139° | 6.4
4: C1-C2-C4-C5 -174°; C2-C4-C5-C6 69°; C4-C5-C6-C7 179°; C5-C6-C7-F8 61°; C4-C5-N9-O10 98° | 7.0
5: C1-C2-C4-C5 -105°; C2-C4-C5-C6 -58°; C4-C5-C6-C7 -168°; C5-C6-C7-F8 63°; C4-C5-N9-O10 128° | 9.7